Computed conformers of CC[C@@H]1CCN(C2CC2)C1 (gas phase, atoms numbered as in the SMILES, hydrogens last, ±0.4 kJ/mol)

conformer: shape | ΔE (kJ/mol)
1: C1-C2-C3-C4 179°; C5-N6-C7-C8 156° | 0.00
2: C1-C2-C3-C4 -68°; C5-N6-C7-C8 156° | 0.40
3: C1-C2-C3-C4 58°; C5-N6-C7-C8 86° | 5.98
4: C1-C2-C3-C4 179°; C5-N6-C7-C8 27° | 14.91